Proton affinities, computed (gas phase, 298.15 K, from a machine-learned potential, ±0.02 eV)

CC(=O)CC(Cl)CF:

ion formed: atom; proton affinity (eV)
CC(=[OH+])CC(Cl)CF: O; 8.635

O=CC1CN(C2CC2)CCO1:

O=CC1C[NH+](C2CC2)CCO1: N; 9.808
[OH+]=CC1CN(C2CC2)CCO1: O; 8.553
O=CC1CN(C2CC2)CC[OH+]1: O; 8.550

CC1CC(c2ccccc2)CCC1C(=O)O:

CC1CC(c2ccccc2)CCC1C(O)=[OH+]: O; 8.575

NC(=O)C12CCC1CC2:

NC(=[OH+])C12CCC1CC2: O; 9.340

C#CCC(=O)CC=O:

C#CCC(=[OH+])CC=O: O; 8.629

CC(=O)COC(=O)c1cccc(N)c1:

CC(=O)COC(=[OH+])c1cccc(N)c1: O; 9.161
CC(=O)COC(=O)c1cccc([NH3+])c1: N; 9.109
CC(=O)C[OH+]C(=O)c1cccc(N)c1: O; 8.459